# Bond lengths and angles (calculated, gas phase, atoms numbered as in the SMILES, hydrogens last)

## CCSSCOC

bond	length (Å)
C1-C2	1.516
C2-S3	1.818
S3-S4	2.034
S4-C5	1.821
C5-O6	1.396
O6-C7	1.414

angle	value (degrees)
C1-C2-S3	113.7
C2-S3-S4	103.1
S3-S4-C5	101.6
S4-C5-O6	115.0
C5-O6-C7	113.0

## CCSSCP(C)C

bond	length (Å)
C1-C2	1.515
C2-S3	1.819
S3-S4	2.030
S4-C5	1.816
C5-P6	1.846
P6-C7	1.838
P6-C8	1.835

angle	value (degrees)
C1-C2-S3	113.7
C2-S3-S4	104.6
S3-S4-C5	103.7
S4-C5-P6	113.3
C5-P6-C7	98.3
C5-P6-C8	98.7
C7-P6-C8	99.4